## Effects of one substituent, calculated (isolated molecules, 298.15 K, ±0.03 eV)

### Bond dissociation enthalpy

| substituent | molecule | product | bond dissociation enthalpy (eV) |
| --- | --- | --- | --- |
| phenyl | C=Cc1cccc2cc(-c3ccccc3)[nH]c12 | C=Cc1cccc2[c]c(-c3ccccc3)[nH]c12 + [H] | 5.171 |
| ethyl | C=Cc1cccc2cc(CC)[nH]c12 | C=Cc1cccc2[c]c(CC)[nH]c12 + [H] | 5.189 |
| acetyl | C=Cc1cccc2cc(C(C)=O)[nH]c12 | C=Cc1cccc2[c]c(C(C)=O)[nH]c12 + [H] | 5.190 |
| methyl | C=Cc1cccc2cc(C)[nH]c12 | C=Cc1cccc2[c]c(C)[nH]c12 + [H] | 5.196 |
| carboxy | C=Cc1cccc2cc(C(=O)O)[nH]c12 | C=Cc1cccc2[c]c(C(=O)O)[nH]c12 + [H] | 5.237 |

### Deprotonation enthalpy

| substituent | molecule | product | deprotonation enthalpy (eV) |
| --- | --- | --- | --- |
| nitro | O=[N+]([O-])C1CCN([N+](=O)[O-])C1 | O=[N+]([O-])[C-]1CCN([N+](=O)[O-])C1 | 14.780 |
| acetoxy | CC(=O)ON1CCC([N+](=O)[O-])C1 | CC(=O)ON1CC[C-]([N+](=O)[O-])C1 | 15.055 |
| mercapto | O=[N+]([O-])C1CCN(S)C1 | O=[N+]([O-])[C-]1CCN(S)C1 | 15.128 |
| methoxy | CON1CCC([N+](=O)[O-])C1 | CON1CC[C-]([N+](=O)[O-])C1 | 15.292 |
| isopropyl | CC(C)N1CCC([N+](=O)[O-])C1 | CC(C)N1CC[C-]([N+](=O)[O-])C1 | 15.309 |

### Proton affinity

| substituent | molecule | product | proton affinity (eV) |
| --- | --- | --- | --- |
| 4-cyanophenyl | N#Cc1ccc(CSCc2ccncc2)cc1 | N#Cc1ccc(C[SH+]Cc2ccncc2)cc1 | 8.449 |
| 4-pyridyl | c1cc(CSCc2ccncc2)ccn1 | c1cc(C[SH+]Cc2ccncc2)ccn1 | 8.515 |
| H | CSCc1ccncc1 | C[SH+]Cc1ccncc1 | 8.595 |
| 2-thienyl | c1csc(CSCc2ccncc2)c1 | c1csc(C[SH+]Cc2ccncc2)c1 | 8.700 |
| benzyl | c1ccc(CCSCc2ccncc2)cc1 | c1ccc(CC[SH+]Cc2ccncc2)cc1 | 8.864 |